**Conformers, computed (isolated molecules, atoms numbered as in the SMILES, hydrogens last, from a machine-learned potential, ±0.1 kcal/mol)**

O=C(NCS(=O)(=O)c1ncsn1)Nc1ccccc1:

| conformer | shape | ΔE (kcal/mol) |
| --- | --- | --- |
| 1 | O1-C2-N3-C4 -23°; C2-N3-C4-S5 -88°; N3-C4-S5-O6 -179°; C4-S5-C8-N9 80°; O1-C2-N13-C14 16° | 0.00 |
| 2 | O1-C2-N3-C4 -148°; C2-N3-C4-S5 -98°; N3-C4-S5-O6 -166°; C4-S5-C8-N9 -42°; O1-C2-N13-C14 1°; hydrogen bond N13-H···O7 1.97 Å | 1.73 |
| 3 | O1-C2-N3-C4 -147°; C2-N3-C4-S5 -99°; N3-C4-S5-O6 60°; C4-S5-C8-N9 -41°; O1-C2-N13-C14 2°; hydrogen bond N13-H···O6 1.98 Å | 1.74 |
| 4 | O1-C2-N3-C4 -148°; C2-N3-C4-S5 -98°; N3-C4-S5-O6 55°; C4-S5-C8-N9 157°; O1-C2-N13-C14 2°; hydrogen bond N13-H···O6 2.00 Å | 2.06 |

O=C(NCS)c1cncnc1:

| conformer | shape | ΔE (kcal/mol) |
| --- | --- | --- |
| 1 | O1-C2-N3-C4 7°; C2-N3-C4-S5 74°; N3-C4-S5-H15 -71°; O1-C2-C6-C7 158° | 0.00 |
| 2 | O1-C2-N3-C4 8°; C2-N3-C4-S5 76°; N3-C4-S5-H15 -70°; O1-C2-C6-C7 14° | 0.50 |
| 3 | O1-C2-N3-C4 0°; C2-N3-C4-S5 -152°; N3-C4-S5-H15 69°; O1-C2-C6-C7 -23° | 1.72 |
| 4 | O1-C2-N3-C4 147°; C2-N3-C4-S5 -64°; N3-C4-S5-H15 -67°; O1-C2-C6-C7 -42° | 5.46 |
| 5 | O1-C2-N3-C4 -168°; C2-N3-C4-S5 -106°; N3-C4-S5-H15 -68°; O1-C2-C6-C7 -133° | 5.66 |